Electron affinities of radicals (computed, gas phase, 298.15 K, ±0.5 kcal/mol)

radical                 anion                    electron affinity (kcal/mol)
[CH2]S(=O)(=O)C(C)(C)C  [CH2-]S(=O)(=O)C(C)(C)C  52.1
CCc1cc([O])on1          CCc1cc([O-])on1          60.6